**Isomers (computed, gas phase, 298.15 K)**

C13H17NO (±0.2 kcal/mol):

isomer: relative enthalpy (kcal/mol)
- C=C[C@H](C)N/C=C\c1ccc(OC)cc1: 0.0
- C=C[C@H](C)N/C=C/c1ccc(OC)cc1: 0.4

C9H8F3NO (±0.2 kcal/mol):

- FC(F)(F)/C=N/COc1ccccc1: 0.0
- FC(F)(F)/C=N\COc1ccccc1: 5.9

C8H17BO3Si (±0.2 kcal/mol):

- C[Si](C)(C)[C@H]1CC[C@@H](B(O)O)C1=O: 0.0
- C[Si](C)(C)[C@H]1CC[C@H](B(O)O)C1=O: 0.4

C4H6F3NS (±0.19 kcal/mol):

- CS[N@]1C[C@H]1C(F)(F)F: 0.0
- CS[N@]1C[C@@H]1C(F)(F)F: 3.4

C8H7NO2 (±0.2 kcal/mol):

- C#CC/C=N\OC(=O)CC#C: 0.0
- C#CC/C=N/OC(=O)CC#C: 0.4

C7H12O2S (±0.5 kcal/mol):

- COC(=O)C(=S)CC(C)C: 0.0
- CSCC(=O)/C=C\CCO: 9.8
- C[S@](=O)C/C(O)=C/C1CC1: 34.3